Bond dissociation enthalpy by substituent (computed, isolated molecules, 298.15 K, ±2 kJ/mol):

substituent	molecule	product	bond dissociation enthalpy (kJ/mol)
acetoxy	CC(=O)Oc1cccc2cc(C=O)[nH]c12	CC(=O)Oc1[c]ccc2cc(C=O)[nH]c12 + [H]	475
mercapto	O=Cc1cc2cccc(S)c2[nH]1	O=Cc1cc2cc[c]c(S)c2[nH]1 + [H]	477
H	O=Cc1cc2ccccc2[nH]1	O=Cc1cc2cc[c]cc2[nH]1 + [H]	473
methylsulfonyl	CS(=O)(=O)c1cccc2cc(C=O)[nH]c12	CS(=O)(=O)c1[c]ccc2cc(C=O)[nH]c12 + [H]	480
fluoro	O=Cc1cc2cccc(F)c2[nH]1	O=Cc1cc2cc[c]c(F)c2[nH]1 + [H]	483

substituent	molecule	product	bond dissociation enthalpy (kJ/mol)
amino	NCc1ccc2c(N)c[nH]c2c1	NCc1[c]cc2c(N)c[nH]c2c1 + [H]	472
carboxy	NCc1ccc2c(C(=O)O)c[nH]c2c1	NCc1[c]cc2c(C(=O)O)c[nH]c2c1 + [H]	472
fluoro	NCc1ccc2c(F)c[nH]c2c1	NCc1[c]cc2c(F)c[nH]c2c1 + [H]	473
mercapto	NCc1ccc2c(S)c[nH]c2c1	NCc1[c]cc2c(S)c[nH]c2c1 + [H]	472
dimethylamino	CN(C)c1c[nH]c2cc(CN)ccc12	CN(C)c1c[nH]c2cc(CN)[c]cc12 + [H]	472

substituent	molecule	product	bond dissociation enthalpy (kJ/mol)
acetoxy	CC(=O)Oc1cscc1O	CC(=O)Oc1[c]scc1O + [H]	495
vinyl	C=Cc1cscc1O	C=Cc1[c]scc1O + [H]	493
amino	Nc1cscc1O	Nc1[c]scc1O + [H]	493
acetamido	CC(=O)Nc1cscc1O	CC(=O)Nc1[c]scc1O + [H]	493
methyl	Cc1cscc1O	Cc1[c]scc1O + [H]	493